## Calculated molecules in contact (gas phase, best geometry found, against the relaxed molecules far apart, from a machine-learned potential, ±0.4 kJ/mol)

{"pair": "indole, c1ccc2[nH]ccc2c1 with isobutane, CC(C)C", "energy_gained_on_contact_kj_per_mol": 18.4, "closest_contact": "N···H 2.77 Å"}
{"pair": "ClCC/C=C/Br with water, O", "energy_gained_on_contact_kj_per_mol": 19.9, "closest_contact": "H···O 2.53 Å"}

15
ClCC/C=C/Br and O, energy gained on contact 19.9 kJ/mol
Cl -2.3829 -1.2612 0.8398
C -1.3738 0.1802 0.4888
C 0.0457 -0.0274 0.9847
C 0.8770 1.1803 0.6692
C 1.8177 1.1549 -0.2676
Br 2.8518 2.6655 -0.7108
H -1.3922 0.3144 -0.5878
H -1.8603 1.0207 0.9757
H 0.4641 -0.9078 0.5008
H 0.0282 -0.2044 2.0609
H 0.6748 2.0999 1.2051
H 2.0624 0.2778 -0.8475
O -0.3281 -1.9040 -1.6820
H -0.4165 -2.4048 -2.4937
H -1.0680 -2.1840 -1.1356